Computed bond dissociation enthalpy by substituent (gas phase, 298.15 K, machine-learned potential, ±0.5 kcal/mol):

{"substituent": "ethyl", "molecule": "CCCCC(C)N=[N+]=[N-]", "product": "CCCC[CH]N=[N+]=[N-] + [CH3]", "bond_dissociation_enthalpy_kcal_per_mol": 82.5}
{"substituent": "amino", "molecule": "CC(CCN)N=[N+]=[N-]", "product": "[CH3] + [N-]=[N+]=N[CH]CCN", "bond_dissociation_enthalpy_kcal_per_mol": 82.6}
{"substituent": "cyclopropyl", "molecule": "CC(CCC1CC1)N=[N+]=[N-]", "product": "[CH3] + [N-]=[N+]=N[CH]CCC1CC1", "bond_dissociation_enthalpy_kcal_per_mol": 82.6}
{"substituent": "methoxy", "molecule": "COCCC(C)N=[N+]=[N-]", "product": "COCC[CH]N=[N+]=[N-] + [CH3]", "bond_dissociation_enthalpy_kcal_per_mol": 82.7}
{"substituent": "H", "molecule": "CCC(C)N=[N+]=[N-]", "product": "CC[CH]N=[N+]=[N-] + [CH3]", "bond_dissociation_enthalpy_kcal_per_mol": 82.7}
{"substituent": "carboxy", "molecule": "CC(CCC(=O)O)N=[N+]=[N-]", "product": "[CH3] + [N-]=[N+]=N[CH]CCC(=O)O", "bond_dissociation_enthalpy_kcal_per_mol": 83.1}
{"substituent": "cyano", "molecule": "CC(CCC#N)N=[N+]=[N-]", "product": "[CH3] + N#CCC[CH]N=[N+]=[N-]", "bond_dissociation_enthalpy_kcal_per_mol": 83.3}
{"substituent": "dimethylamino", "molecule": "CC(CCN(C)C)N=[N+]=[N-]", "product": "[CH3] + CN(C)CC[CH]N=[N+]=[N-]", "bond_dissociation_enthalpy_kcal_per_mol": 83.9}